Reaction thermochemistry (computed, isolated molecules, 298.15 K, machine-learned potential, ±0.8 kcal/mol):

reaction                                                                                                      heat of reaction (kcal/mol)  ΔG (kcal/mol)
CC(C)c1nc([N+](=O)[O-])cc(C(F)(F)F)n1 + water (O) → CC(C)c1nccc(C(F)(F)F)n1 + nitric acid (O[N+](=O)[O-])     24.7                         23.3
NC(=O)C(Cl)O[N+](=O)[O-] + hydrogen chloride (Cl) → NC(=O)CO[N+](=O)[O-] + chlorine (ClCl)                    25.1                         23.9
CN=C(C)c1cccc2ccc(C(N)=O)cc12 + water (O) → CC(=O)c1cccc2ccc(C(N)=O)cc12 + methylamine (CN)                   0.0                          -1.3
Cc1ccc(N(C)CCl)c([N+](=O)[O-])c1 + hydrogen chloride (Cl) → Cc1ccc(N(C)C)c([N+](=O)[O-])c1 + chlorine (ClCl)  33.5                         33.0